## Electron affinities of radicals, computed (isolated molecules, 298.15 K, ±0.5 kcal/mol)

radical: anion; electron affinity (kcal/mol)
[O]C(O)(CF)CC1CC1: [O-]C(O)(CF)CC1CC1; 65.4
OC(O)(CF)C[S]: OC(O)(CF)C[S-]; 67.0
[O]C(O)(CF)CS: [O-]C(O)(CF)CS; 70.4
[O]C(O)(CBr)B(O)O: [O-]C(O)(CBr)B(O)O; 71.1
OC(O)([S])CBr: OC(O)([S-])CBr; 71.5
OB(O)CC(O)(O)[S]: OB(O)CC(O)(O)[S-]; 74.7
[O]C(O)(CCl)C(F)F: [O-]C(O)(CCl)C(F)F; 79.3
[O]C(O)(F)CC1CO1: [O-]C(O)(F)CC1CO1; 82.8
[O]B(O)CC(O)(O)S: [O-]B(O)CC(O)(O)S; 87.1
[O]B(O)C(O)(O)CBr: [O-]B(O)C(O)(O)CBr; 88.8